## Isomers of C9H10O3S, calculated (isolated molecules, 298.15 K, from a machine-learned potential, ±1 kJ/mol)

| isomer | relative enthalpy (kJ/mol) |
| --- | --- |
| O=C(O)[C@H](C[C@@H]1CO1)c1cccs1 | 0 |
| O=C(O)[C@H](C[C@H]1CO1)c1cccs1 | 0 |